**Computed geometry (gas phase, Å, at the energy minimum)**

27
C10H15NSi
H 3.60 -2.14 -1.86
H 3.61 -0.99 -4.05
H -1.84 1.99 2.84
H 2.12 0.96 -4.41
C 2.12 0.44 -3.46
C 2.94 -1.30 -2.03
C 0.34 0.71 -0.16
C -1.34 1.76 1.90
C 2.95 -0.66 -3.26
H 0.63 1.72 -2.61
C -1.63 -0.57 2.64
H -0.53 2.47 1.75
C 1.28 0.87 -2.44
H 0.28 -1.05 1.01
C -0.04 -0.02 0.91
N -0.79 0.42 1.97
H 2.15 -1.36 -0.05
C 1.25 0.22 -1.20
H -4.12 0.15 1.64
Si -3.24 -1.03 1.75
H -0.05 1.71 -0.30
H -1.85 -0.22 3.65
H -2.93 -1.53 0.40
C 2.11 -0.86 -1.01
H -2.06 1.88 1.08
H -1.03 -1.48 2.77
H -3.94 -2.07 2.53

Structure: CN(/C=C/c1ccccc1)C[SiH3]

34
C16H16ClN
C -1.27 -2.03 1.29
H 3.75 3.76 -2.31
H 2.44 2.99 -0.38
C 0.36 -3.98 2.41
Cl 1.38 -5.19 3.11
H 0.77 2.17 -4.95
C 0.91 -3.05 1.54
H -2.12 0.59 2.67
C -1.35 0.92 1.97
C 1.15 2.35 -3.95
C 0.86 2.13 -1.55
H -1.09 0.24 -1.31
C -2.17 -0.98 0.66
C -0.85 0.75 -0.39
H -2.38 -1.25 -0.38
H 2.93 3.35 -4.62
H -1.39 -4.67 3.43
C 0.40 1.92 -2.86
C 2.81 3.24 -2.47
C 2.36 3.01 -3.77
C -1.79 -2.96 2.18
H -1.37 2.01 1.91
C 0.09 -2.08 0.98
H -2.84 -2.93 2.43
H 1.96 -3.09 1.30
H 0.52 -1.35 0.30
C -0.98 -3.95 2.74
C 2.07 2.81 -1.38
H -0.55 1.44 -3.03
H 0.41 2.14 0.57
C 0.12 1.69 -0.37
H -3.13 -0.98 1.19
N -1.64 0.36 0.67
H -0.37 0.61 2.36

Structure: CN(/C=C/c1ccccc1)Cc1ccc(Cl)cc1

34
C16H16ClN
H 0.12 -0.25 -1.46
H -3.69 -3.39 -1.65
H 1.60 1.45 -0.74
C -3.00 -1.41 -2.09
C -2.86 -2.70 -1.60
C -0.56 -2.23 -0.96
C -0.18 4.04 0.50
C -0.49 2.07 1.84
C 0.58 -0.12 1.26
H 3.82 -0.58 0.59
H 3.01 0.81 1.31
C -1.65 -3.10 -1.05
H -2.02 0.47 -2.43
H 3.09 -0.71 2.21
Cl -0.52 5.71 0.19
C 2.98 -0.27 1.21
C 0.70 -2.70 -0.40
C 0.93 2.00 -0.09
C 1.69 -2.01 0.22
H -0.31 -0.67 0.96
N 1.74 -0.66 0.57
H -0.95 1.59 2.69
H -1.43 3.97 2.24
H 1.12 3.85 -1.18
C -0.72 -0.93 -1.48
C 0.67 3.34 -0.34
C -1.92 -0.53 -2.04
C 0.35 1.35 1.00
H -1.54 -4.11 -0.67
C -0.77 3.41 1.60
H 0.89 -3.76 -0.50
H -3.94 -1.09 -2.52
H 0.68 -0.27 2.35
H 2.59 -2.56 0.47

Structure: CN(/C=C\c1ccccc1)Cc1ccc(Cl)cc1

36
C16H18N2
H -0.45 0.30 1.96
H 1.40 -0.82 2.26
C 2.03 0.00 -0.37
C 3.81 -1.89 -1.34
C -0.58 -2.54 0.17
H 2.71 1.25 -1.97
C -4.20 2.86 -0.25
N 4.53 -0.34 -3.07
C -3.49 1.67 -0.37
C -4.09 3.63 0.90
C -0.85 -0.39 1.22
H 4.85 -1.15 -3.58
H -4.64 4.56 1.00
C 2.12 -1.23 0.27
H 4.15 0.35 -3.69
H 1.54 -2.53 1.86
C 2.80 0.29 -1.49
C 1.25 -1.55 1.47
H -4.83 3.19 -1.06
H 4.50 -2.63 -1.71
H -2.27 -0.69 -0.31
C -1.93 -0.04 0.49
C 3.70 -0.66 -1.99
C 3.02 -2.16 -0.23
H -0.01 -3.46 0.31
H -2.00 1.64 2.67
C -2.66 1.21 0.67
H -0.40 -2.18 -0.85
H 3.11 -3.13 0.25
H 1.33 0.75 -0.01
H -3.21 3.76 2.86
C -2.59 1.99 1.83
H -1.64 -2.76 0.28
H -3.57 1.08 -1.27
C -3.28 3.18 1.94
N -0.17 -1.58 1.17

Structure: CN(/C=C/c1ccccc1)Cc1ccc(N)cc1

36
C16H18N2
C -1.11 -2.02 -1.49
C 2.15 -1.44 0.13
H 2.64 -1.86 -0.76
H -1.09 0.43 -0.32
C 1.82 2.23 -0.84
H 0.62 -2.00 2.17
C -3.50 -1.88 -0.83
C -4.58 -1.20 -0.27
C 1.73 0.85 -0.87
H -5.23 0.58 0.74
H 1.37 2.82 -1.63
H 3.38 0.13 1.99
H -5.56 -1.66 -0.27
H 2.64 -1.85 1.01
C -3.13 0.63 0.29
H 3.56 2.59 2.04
C -2.06 -0.04 -0.28
H 2.44 4.73 -0.63
H 1.20 0.37 -1.68
C 2.94 0.72 1.18
C 0.18 -2.14 -1.10
H 0.88 -2.57 -1.82
C -4.40 0.06 0.30
C -2.22 -1.32 -0.84
C 0.02 -1.66 1.32
H -0.24 -0.61 1.49
N 2.53 4.27 0.26
C 3.05 2.10 1.22
H 3.30 4.64 0.79
N 0.77 -1.89 0.11
C 2.29 0.07 0.15
H -2.98 1.62 0.70
H -1.35 -2.49 -2.44
C 2.49 2.88 0.20
H -3.65 -2.85 -1.27
H -0.91 -2.23 1.28

Structure: CN(/C=C\c1ccccc1)Cc1ccc(N)cc1

31
C14H15NS
H -3.40 -0.06 3.61
H 1.76 -0.07 1.42
C -0.25 0.03 2.03
H 0.98 -3.59 -3.74
H -0.59 2.74 -0.41
N 0.87 1.44 0.31
H 2.64 -2.05 -2.74
H -1.31 -0.24 5.19
C -1.10 -1.12 -2.73
C -0.05 -0.10 3.37
H -1.42 -2.98 -3.73
C -0.18 -0.24 -2.14
C -0.15 1.77 -0.58
C 0.66 -2.66 -3.29
C -2.36 -0.06 3.32
H 0.93 -0.15 3.81
C -0.64 1.04 -1.60
C -0.69 -2.32 -3.29
C 1.17 -0.60 -2.16
H 2.08 2.23 1.81
H 1.41 3.42 0.69
H -1.50 1.48 -2.10
C 1.59 -1.79 -2.73
H 0.64 -0.63 0.19
H 0.38 2.71 1.96
S -1.94 0.09 1.67
C -1.26 -0.14 4.12
C 0.80 0.13 0.96
C 1.19 2.51 1.25
H -2.15 -0.85 -2.73
H 1.90 0.08 -1.73

Structure: CN(/C=C\c1ccccc1)Cc1cccs1